**Conformers of c1ccc(CCSCc2cccs2)cc1, calculated (gas phase, atoms numbered as in the SMILES, hydrogens last, ±0.4 kJ/mol)**

| conformer | shape | ΔE (kJ/mol) |
| --- | --- | --- |
| 1 | C3-C4-C5-C6 77°; C4-C5-C6-S7 64°; C5-C6-S7-C8 -90°; C6-S7-C8-C9 -56°; S7-C8-C9-C10 129° | 0.0 |
| 2 | C3-C4-C5-C6 -101°; C4-C5-C6-S7 -178°; C5-C6-S7-C8 66°; C6-S7-C8-C9 50°; S7-C8-C9-C10 -123° | 2.8 |
| 3 | C3-C4-C5-C6 -104°; C4-C5-C6-S7 62°; C5-C6-S7-C8 -88°; C6-S7-C8-C9 -60°; S7-C8-C9-C10 -35° | 3.8 |
| 4 | C3-C4-C5-C6 -83°; C4-C5-C6-S7 180°; C5-C6-S7-C8 -67°; C6-S7-C8-C9 -54°; S7-C8-C9-C10 -54° | 5.4 |